**Computed deprotonation enthalpy by substituent (isolated molecules, 298.15 K, from a machine-learned potential, ±0.5 kcal/mol)**

{"substituent": "carbamoyl", "molecule": "NC(=O)COC(=O)NC[N+](=O)[O-]", "product": "NC(=O)COC(=O)N[CH-][N+](=O)[O-]", "deprotonation_enthalpy_kcal_per_mol": 335.0}
{"substituent": "aminomethyl", "molecule": "NCCOC(=O)NC[N+](=O)[O-]", "product": "NCCOC(=O)N[CH-][N+](=O)[O-]", "deprotonation_enthalpy_kcal_per_mol": 346.0}
{"substituent": "methyl", "molecule": "CCOC(=O)NC[N+](=O)[O-]", "product": "CCOC(=O)N[CH-][N+](=O)[O-]", "deprotonation_enthalpy_kcal_per_mol": 347.3}
{"substituent": "methylthio", "molecule": "CSCOC(=O)NC[N+](=O)[O-]", "product": "CSCOC(=O)N[CH-][N+](=O)[O-]", "deprotonation_enthalpy_kcal_per_mol": 343.4}
{"substituent": "cyano", "molecule": "N#CCOC(=O)NC[N+](=O)[O-]", "product": "N#CCOC(=O)N[CH-][N+](=O)[O-]", "deprotonation_enthalpy_kcal_per_mol": 340.0}
{"substituent": "ethyl", "molecule": "CCCOC(=O)NC[N+](=O)[O-]", "product": "CCCOC(=O)N[CH-][N+](=O)[O-]", "deprotonation_enthalpy_kcal_per_mol": 347.1}
{"substituent": "ethynyl", "molecule": "C#CCOC(=O)NC[N+](=O)[O-]", "product": "C#CCOC(=O)N[CH-][N+](=O)[O-]", "deprotonation_enthalpy_kcal_per_mol": 344.9}
{"substituent": "acetoxy", "molecule": "CC(=O)OCOC(=O)NC[N+](=O)[O-]", "product": "CC(=O)OCOC(=O)N[CH-][N+](=O)[O-]", "deprotonation_enthalpy_kcal_per_mol": 343.8}
{"substituent": "benzyl", "molecule": "O=C(NC[N+](=O)[O-])OCCc1ccccc1", "product": "O=C(N[CH-][N+](=O)[O-])OCCc1ccccc1", "deprotonation_enthalpy_kcal_per_mol": 346.1}
{"substituent": "nitro", "molecule": "O=C(NC[N+](=O)[O-])OC[N+](=O)[O-]", "product": "O=C(N[CH-][N+](=O)[O-])OC[N+](=O)[O-]", "deprotonation_enthalpy_kcal_per_mol": 339.2}
{"substituent": "mercapto", "molecule": "O=C(NC[N+](=O)[O-])OCS", "product": "O=C(N[CH-][N+](=O)[O-])OCS", "deprotonation_enthalpy_kcal_per_mol": 343.5}
{"substituent": "amino", "molecule": "NCOC(=O)NC[N+](=O)[O-]", "product": "NCOC(=O)N[CH-][N+](=O)[O-]", "deprotonation_enthalpy_kcal_per_mol": 346.7}
{"substituent": "methylsulfonyl", "molecule": "CS(=O)(=O)COC(=O)NC[N+](=O)[O-]", "product": "CS(=O)(=O)COC(=O)N[CH-][N+](=O)[O-]", "deprotonation_enthalpy_kcal_per_mol": 338.5}
{"substituent": "formyl", "molecule": "O=CCOC(=O)NC[N+](=O)[O-]", "product": "O=CCOC(=O)N[CH-][N+](=O)[O-]", "deprotonation_enthalpy_kcal_per_mol": 341.8}
{"substituent": "isopropyl", "molecule": "CC(C)COC(=O)NC[N+](=O)[O-]", "product": "CC(C)COC(=O)N[CH-][N+](=O)[O-]", "deprotonation_enthalpy_kcal_per_mol": 346.9}
{"substituent": "dimethylamino", "molecule": "CN(C)COC(=O)NC[N+](=O)[O-]", "product": "CN(C)COC(=O)N[CH-][N+](=O)[O-]", "deprotonation_enthalpy_kcal_per_mol": 346.3}
{"substituent": "phenyl", "molecule": "O=C(NC[N+](=O)[O-])OCc1ccccc1", "product": "O=C(N[CH-][N+](=O)[O-])OCc1ccccc1", "deprotonation_enthalpy_kcal_per_mol": 346.3}
{"substituent": "methoxycarbonyl", "molecule": "COC(=O)COC(=O)NC[N+](=O)[O-]", "product": "COC(=O)COC(=O)N[CH-][N+](=O)[O-]", "deprotonation_enthalpy_kcal_per_mol": 344.8}
{"substituent": "cyclopropyl", "molecule": "O=C(NC[N+](=O)[O-])OCC1CC1", "product": "O=C(N[CH-][N+](=O)[O-])OCC1CC1", "deprotonation_enthalpy_kcal_per_mol": 347.1}
{"substituent": "vinyl", "molecule": "C=CCOC(=O)NC[N+](=O)[O-]", "product": "C=CCOC(=O)N[CH-][N+](=O)[O-]", "deprotonation_enthalpy_kcal_per_mol": 346.3}